Relaxed molecules: calculated positions (Å); atoms in no particular order

atom x y z
C1 -1.677 1.934 -0.874
O2 -0.498 1.997 -0.098
H3 -1.032 -1.294 2.320
C4 2.336 -1.046 1.346
S5 -2.180 -0.733 -0.243
H6 -2.938 0.618 -1.958
H7 0.834 0.309 -3.607
C8 1.131 -1.584 2.058
H9 -0.569 1.339 0.599
C10 -1.942 0.572 -1.507
H11 3.210 -1.676 1.286
H12 0.230 -0.973 -0.459
H13 -2.549 2.211 -0.277
H14 0.557 1.553 -2.264
H15 1.245 -2.558 2.516
C16 1.954 -0.489 2.690
H17 -1.557 2.674 -1.667
C18 0.202 0.698 -2.821
C19 -0.237 -1.278 1.581
H20 -1.277 -0.753 -3.112
C21 -0.971 0.124 -2.555
C22 -0.534 -0.995 0.307
H23 2.171 -0.414 0.487
H24 2.566 -0.740 3.542
H25 1.523 0.501 2.708

Bonds of each atom but hydrogen, with their lengths:
C1: O2 1.413, C10 1.525, H13 1.092, H17 1.091
O2: C1 1.413, H9 0.961
C4: C8 1.499, H11 1.079, C16 1.504, H23 1.079
S5: C10 1.832, C22 1.755
C8: C4 1.499, H15 1.082, C16 1.509, C19 1.481
C10: C1 1.525, S5 1.832, H6 1.094, C21 1.497
C16: C4 1.504, C8 1.509, H24 1.079, H25 1.080
C18: H7 1.081, H14 1.080, C21 1.333
C19: H3 1.086, C8 1.481, C22 1.338
C21: C10 1.497, C18 1.333, H20 1.083
C22: S5 1.755, H12 1.082, C19 1.338

Double bonds: C18=C21, C19=C22

SMILES: C=C[C@H](CO)S/C=C/C1CC1

Atoms in the order of the SMILES: C18, C21, C10, C1, O2, S5, C22, C19, C8, C4, C16

---

atom x y z
H1 -0.183 -3.830 0.632
H2 -0.833 -3.902 -0.971
O3 -0.718 -1.457 -1.384
N4 -0.451 -3.367 -0.214
C5 0.195 -1.321 0.828
N6 0.033 3.314 -0.811
C7 -0.366 -2.017 -0.362
H8 -0.330 0.694 -1.022
H9 0.802 0.375 1.866
C10 0.084 1.002 -0.074
C11 0.385 0.005 0.936
C12 0.323 2.291 0.178
H13 0.469 -1.942 1.671
O14 0.293 4.466 -0.472
O15 -0.434 2.986 -1.889
H16 0.731 2.705 1.085

Bonds of each atom but hydrogen, with their lengths:
O3: C7 1.217
N4: H1 1.001, H2 1.003, C7 1.361
C5: C7 1.488, C11 1.344, H13 1.082
N6: C12 1.452, O14 1.229, O15 1.220
C7: O3 1.217, N4 1.361, C5 1.488
C10: H8 1.079, C11 1.451, C12 1.335
C11: C5 1.344, H9 1.084, C10 1.451
C12: N6 1.452, C10 1.335, H16 1.077
O14: N6 1.229
O15: N6 1.220

Double bonds: O3=C7, C5=C11, N6=O14, C10=C12

SMILES: NC(=O)/C=C\C=C\[N+](=O)[O-]

Atoms in the order of the SMILES: N4, C7, O3, C5, C11, C10, C12, N6, O14, O15

---

atom x y z
H1 -0.123 0.455 2.346
O2 0.974 0.665 -0.026
C3 1.803 -0.685 -2.411
H4 -3.750 0.275 3.082
C5 -2.691 0.388 2.899
O6 2.109 -2.653 -1.088
H7 1.709 -1.079 -3.424
H8 -2.128 1.000 3.592
H9 0.715 2.189 -1.385
C10 -0.638 -0.087 1.553
H11 0.306 -1.751 -1.160
H12 -0.179 -1.075 1.481
C13 1.369 -1.778 -1.458
O14 0.990 0.466 -2.350
C15 -0.424 0.631 0.236
H16 2.358 1.482 -1.202
H17 -2.690 -0.818 1.196
H18 -0.947 0.116 -0.574
C19 1.287 1.273 -1.241
H20 2.856 -0.452 -2.226
H21 -0.810 1.654 0.289
C22 -2.095 -0.211 1.870

Bonds of each atom but hydrogen, with their lengths:
O2: C15 1.423, C19 1.394
C3: H7 1.091, C13 1.514, O14 1.410, H20 1.094
C5: H4 1.081, H8 1.082, C22 1.331
O6: C13 1.204
C10: H1 1.090, H12 1.092, C15 1.515, C22 1.496
C13: C3 1.514, O6 1.204, H11 1.104
O14: C3 1.410, C19 1.403
C15: O2 1.423, C10 1.515, H18 1.093, H21 1.095
C19: O2 1.394, H9 1.089, O14 1.403, H16 1.092
C22: C5 1.331, C10 1.496, H17 1.085

Double bonds: C5=C22, O6=C13

SMILES: C=CCCOCOCC=O

Atoms in the order of the SMILES: C5, C22, C10, C15, O2, C19, O14, C3, C13, O6

---

atom x y z
H1 -0.192 2.098 -0.948
H2 2.004 0.341 0.254
H3 1.522 2.251 -1.324
H4 1.307 1.744 1.035
H5 0.845 -1.784 0.285
O6 2.819 0.488 -2.717
C7 0.578 0.511 -2.117
C8 1.090 0.934 0.339
C9 -0.001 -1.307 0.763
H10 -0.141 -0.261 -1.859
H11 0.326 0.973 -3.067
H12 -1.024 -3.154 1.134
O13 1.923 -1.397 -2.131
C14 -0.024 0.082 0.887
C15 -1.126 0.681 1.499
N16 1.878 -0.194 -2.345
H17 -2.969 -2.070 2.216
C18 0.747 1.548 -1.022
C19 -1.057 -2.078 1.238
H20 -1.152 1.759 1.610
C21 -2.181 -0.086 1.976
C22 -2.150 -1.471 1.845
H23 -3.023 0.394 2.454

Bonds of each atom but hydrogen, with their lengths:
O6: N16 1.220
C7: H10 1.086, H11 1.086, N16 1.496, C18 1.518
C8: H2 1.093, H4 1.090, C14 1.506, C18 1.532
C9: H5 1.082, C14 1.395, C19 1.391
O13: N16 1.223
C14: C8 1.506, C9 1.395, C15 1.396
C15: C14 1.396, H20 1.084, C21 1.389
N16: O6 1.220, C7 1.496, O13 1.223
C18: H1 1.091, H3 1.089, C7 1.518, C8 1.532
C19: C9 1.391, H12 1.082, C22 1.390
C21: C15 1.389, C22 1.392, H23 1.081
C22: H17 1.080, C19 1.390, C21 1.392

Double bond: O6=N16
Aromatic bonds: C9:C14, C9:C19, C14:C15, C15:C21, C19:C22, C21:C22

SMILES: O=[N+]([O-])CCCc1ccccc1

Atoms in the order of the SMILES: O6, N16, O13, C7, C18, C8, C14, C15, C21, C22, C19, C9

---

atom x y z
C1 -0.849 1.141 -0.396
H2 1.703 0.378 0.067
H3 3.051 -1.230 -1.421
H4 2.266 -2.676 -2.054
C5 0.962 -1.398 -0.891
C6 -2.274 1.589 -0.144
C7 -0.337 0.160 0.646
H8 -3.231 2.487 1.318
H9 -0.893 1.375 2.057
H10 2.686 -2.573 -0.340
H11 -1.058 -0.660 0.766
H12 -0.825 0.679 -1.383
C13 2.322 -2.008 -1.195
H14 1.315 -0.642 2.176
O15 -2.321 2.265 1.116
H16 0.597 -0.862 -1.769
H17 0.240 -2.186 -0.664
H18 -0.189 2.011 -0.418
O19 -0.135 0.802 1.902
H20 -2.936 0.719 -0.126
O21 1.497 -1.183 1.402
C22 1.013 -0.449 0.291
H23 -2.605 2.260 -0.939

Bonds of each atom but hydrogen, with their lengths:
C1: C6 1.515, C7 1.520, H12 1.090, H18 1.092
C5: C13 1.521, H16 1.092, H17 1.093, C22 1.517
C6: C1 1.515, O15 1.431, H20 1.093, H23 1.092
C7: C1 1.520, H11 1.098, O19 1.425, C22 1.523
C13: H3 1.090, H4 1.090, C5 1.521, H10 1.088
O15: C6 1.431, H8 0.958
O19: C7 1.425, H9 0.963
O21: H14 0.962, C22 1.417
C22: H2 1.100, C5 1.517, C7 1.523, O21 1.417

SMILES: CC[C@H](O)[C@@H](O)CCO

Atoms in the order of the SMILES: C13, C5, C22, O21, C7, O19, C1, C6, O15

---

atom x y z
C1 -0.627 0.032 -1.031
C2 1.316 0.655 3.211
H3 0.353 -1.211 2.779
H4 -2.067 -0.090 -3.392
O5 2.454 0.390 2.412
H6 -0.907 -1.067 -4.292
H7 -0.766 1.257 1.288
C8 0.098 -0.152 2.764
H9 1.592 0.375 4.225
C10 -0.197 -0.474 0.296
H11 -0.709 0.019 3.480
H12 1.077 1.723 3.208
H13 -0.442 1.470 -3.224
H14 2.238 0.614 1.504
C15 -0.340 0.264 1.402
H16 0.561 -1.192 -2.287
C17 -0.495 -0.923 -2.192
O18 -0.264 0.799 -3.888
H19 -1.028 -1.845 -1.939
C20 -1.007 -0.336 -3.493
O21 -1.059 1.162 -1.180
H22 0.218 -1.473 0.345

Bonds of each atom but hydrogen, with their lengths:
C1: C10 1.484, C17 1.509, O21 1.219
C2: O5 1.416, C8 1.528, H9 1.088, H12 1.094
O5: C2 1.416, H14 0.960
C8: C2 1.528, H3 1.089, H11 1.092, C15 1.490
C10: C1 1.484, C15 1.337, H22 1.083
C15: H7 1.087, C8 1.490, C10 1.337
C17: C1 1.509, H16 1.094, H19 1.095, C20 1.516
O18: H13 0.961, C20 1.413
C20: H4 1.093, H6 1.088, C17 1.516, O18 1.413
O21: C1 1.219

Double bonds: C1=O21, C10=C15

SMILES: O=C(/C=C/CCO)CCO

Atoms in the order of the SMILES: O21, C1, C10, C15, C8, C2, O5, C17, C20, O18